Conformers of C(/C=C\c1ccncc1)=C/c1ccccc1 (calculated, gas phase, atoms numbered as in the SMILES, hydrogens last, ±0.4 kJ/mol)

conformer,shape,ΔE (kJ/mol)
1,C10-C1-C2-C3 -168°; C2-C3-C4-C5 34°; C1-C10-C11-C12 36°,0.0
2,C10-C1-C2-C3 -178°; C2-C3-C4-C5 -137°; C1-C10-C11-C12 136°,5.6
3,C10-C1-C2-C3 -50°; C2-C3-C4-C5 -48°; C1-C10-C11-C12 133°,10.7